Computed conformers (isolated molecules, atoms numbered as in the SMILES, hydrogens last, ±0.1 kcal/mol)

COC[C@H](CC=O)OC(F)(F)F

| conformer | shape | relative energy (kcal/mol) |
| --- | --- | --- |
| 1 | C1-O2-C3-C4 178°; O2-C3-C4-C5 45°; C3-C4-C5-C6 66°; C4-C5-C6-O7 4°; C3-C4-O8-C9 -108° | 0.00 |
| 2 | C1-O2-C3-C4 82°; O2-C3-C4-C5 45°; C3-C4-C5-C6 70°; C4-C5-C6-O7 6°; C3-C4-O8-C9 -106° | 0.84 |
| 3 | C1-O2-C3-C4 -179°; O2-C3-C4-C5 -172°; C3-C4-C5-C6 74°; C4-C5-C6-O7 1°; C3-C4-O8-C9 -135° | 1.08 |
| 4 | C1-O2-C3-C4 -180°; O2-C3-C4-C5 -65°; C3-C4-C5-C6 175°; C4-C5-C6-O7 -133°; C3-C4-O8-C9 -104° | 1.75 |
| 5 | C1-O2-C3-C4 -99°; O2-C3-C4-C5 -172°; C3-C4-C5-C6 75°; C4-C5-C6-O7 2°; C3-C4-O8-C9 -135° | 2.10 |

Nc1ccc(/C=C/C=C/F)cc1

| conformer | shape | relative energy (kcal/mol) |
| --- | --- | --- |
| 1 | H13-N1-C2-C3 27°; C4-C5-C6-C7 -2°; C6-C7-C8-C9 180° | 0.00 |
| 2 | H13-N1-C2-C3 -156°; C4-C5-C6-C7 -13°; C6-C7-C8-C9 -38° | 2.88 |

Nc1ccc(/C=C/C=C\F)cc1

| conformer | shape | relative energy (kcal/mol) |
| --- | --- | --- |
| 1 | H13-N1-C2-C3 156°; C4-C5-C6-C7 -177°; C6-C7-C8-C9 180° | 0.00 |
| 2 | H13-N1-C2-C3 26°; C4-C5-C6-C7 -175°; C6-C7-C8-C9 0° | 2.80 |

Nc1ccc(/C=C\C=C/F)cc1

| conformer | shape | relative energy (kcal/mol) |
| --- | --- | --- |
| 1 | H13-N1-C2-C3 28°; C4-C5-C6-C7 -38°; C6-C7-C8-C9 174° | 0.00 |
| 2 | H13-N1-C2-C3 -27°; C4-C5-C6-C7 157°; C6-C7-C8-C9 -43° | 4.14 |
| 3 | H13-N1-C2-C3 -26°; C4-C5-C6-C7 -25°; C6-C7-C8-C9 -44° | 4.21 |

Nc1ccc(/C=C\C=C\F)cc1

| conformer | shape | relative energy (kcal/mol) |
| --- | --- | --- |
| 1 | H13-N1-C2-C3 -28°; C4-C5-C6-C7 39°; C6-C7-C8-C9 -175° | 0.00 |
| 2 | H13-N1-C2-C3 -158°; C4-C5-C6-C7 -143°; C6-C7-C8-C9 -174° | 0.01 |
| 3 | H13-N1-C2-C3 157°; C4-C5-C6-C7 141°; C6-C7-C8-C9 -43° | 3.76 |
| 4 | H13-N1-C2-C3 158°; C4-C5-C6-C7 -41°; C6-C7-C8-C9 -41° | 3.76 |
| 5 | H13-N1-C2-C3 156°; C4-C5-C6-C7 -85°; C6-C7-C8-C9 -4° | 4.73 |

O=C(O)CNc1nncnc1CCO

| conformer | shape | relative energy (kcal/mol) |
| --- | --- | --- |
| 1 | O1-C2-O3-H15 1°; O1-C2-C4-N5 -15°; C2-C4-N5-C6 -63°; C4-N5-C6-N7 -21°; N10-C11-C12-C13 99°; hydrogen bond N5-H···O14 2.05 Å; hydrogen bond O14-H···O1 2.03 Å | 0.00 |
| 2 | O1-C2-O3-H15 178°; O1-C2-C4-N5 -112°; C2-C4-N5-C6 -77°; C4-N5-C6-N7 3°; N10-C11-C12-C13 100°; hydrogen bond O3-H···N7 1.82 Å; hydrogen bond N5-H···O14 1.98 Å | 3.29 |
| 3 | O1-C2-O3-H15 0°; O1-C2-C4-N5 160°; C2-C4-N5-C6 174°; C4-N5-C6-N7 10°; N10-C11-C12-C13 6°; hydrogen bond O14-H···N10 2.17 Å | 5.31 |
| 4 | O1-C2-O3-H15 0°; O1-C2-C4-N5 -157°; C2-C4-N5-C6 -176°; C4-N5-C6-N7 -7°; N10-C11-C12-C13 93°; hydrogen bond N5-H···O14 2.07 Å | 5.35 |
| 5 | O1-C2-O3-H15 1°; O1-C2-C4-N5 -14°; C2-C4-N5-C6 -66°; C4-N5-C6-N7 -15°; N10-C11-C12-C13 -3° | 5.45 |